Relaxed molecules, calculated positions (Å). Atoms in the order of the SMILES, hydrogens last

O=C(CCO)CCC(=O)Oc1ccccc1

atom x y z
O1 -1.821 -1.616 -0.686
C2 -2.487 -0.699 -0.245
C3 -3.479 0.049 -1.096
C4 -3.748 -0.629 -2.428
O5 -2.598 -0.666 -3.247
C6 -2.358 -0.263 1.197
C7 -1.030 -0.671 1.800
C8 0.100 0.044 1.109
O9 -0.029 0.917 0.295
O10 1.295 -0.425 1.542
C11 2.441 0.127 0.967
C12 3.297 0.837 1.789
C13 4.480 1.338 1.256
C14 4.789 1.125 -0.083
C15 3.914 0.406 -0.891
C16 2.731 -0.101 -0.369
H17 -4.403 0.182 -0.527
H18 -3.064 1.047 -1.260
H19 -4.503 -0.071 -2.978
H20 -4.136 -1.638 -2.256
H21 -1.952 -1.192 -2.767
H22 -2.503 0.815 1.255
H23 -3.184 -0.725 1.746
H24 -0.985 -0.431 2.862
H25 -0.864 -1.742 1.701
H26 3.036 0.989 2.827
H27 5.158 1.894 1.889
H28 5.708 1.517 -0.494
H29 4.152 0.238 -1.931
H30 2.038 -0.658 -0.983

C/N=C/Cc1ccc(F)cc1

atom x y z
C1 -2.741 2.364 -0.970
N2 -2.368 1.283 -0.077
C3 -1.193 1.308 0.397
C4 -0.688 0.231 1.309
C5 0.425 -0.554 0.657
C6 0.144 -1.367 -0.442
C7 1.148 -2.091 -1.072
C8 2.440 -1.983 -0.588
F9 3.417 -2.681 -1.192
C10 2.760 -1.184 0.490
C11 1.738 -0.468 1.109
H12 -3.032 1.943 -1.931
H13 -3.611 2.875 -0.561
H14 -1.937 3.091 -1.125
H15 -0.483 2.104 0.138
H16 -0.319 0.682 2.232
H17 -1.526 -0.420 1.557
H18 -0.873 -1.433 -0.807
H19 0.943 -2.729 -1.918
H20 3.782 -1.129 0.835
H21 1.970 0.159 1.960